**Calculated bond strengths (gas phase, 298.15 K, ±0.02 eV)**

CSC(C)NC(=O)c1ccccc1:

bond: radicals formed; bond dissociation enthalpy (eV)
- C-S: C[S] + C[CH]NC(=O)c1ccccc1; 2.925
- C-S: methyl radical ([CH3]) + CC([S])NC(=O)c1ccccc1; 3.286
- C-C: CS[CH]NC(=O)c1ccccc1 + methyl radical ([CH3]); 3.560
- C-N: C[CH]SC + [NH]C(=O)c1ccccc1; 3.880
- C-H: CS[C](C)NC(=O)c1ccccc1 + hydrogen atom ([H]); 4.025
- C-H: [CH2]SC(C)NC(=O)c1ccccc1 + hydrogen atom ([H]); 4.100
- C-N: CSC(C)[NH] + O=[C]c1ccccc1; 4.155
- C-C: CSC(C)N[C]=O + phenyl radical ([c]1ccccc1); 4.385
- C-H: [CH2]C(NC(=O)c1ccccc1)SC + hydrogen atom ([H]); 4.428
- N-H: CSC(C)[N]C(=O)c1ccccc1 + hydrogen atom ([H]); 4.529
- C-H: CSC(C)NC(=O)c1[c]cccc1 + hydrogen atom ([H]); 4.795
- C-H: CSC(C)NC(=O)c1c[c]ccc1 + hydrogen atom ([H]); 4.891
- C-H: CSC(C)NC(=O)c1cc[c]cc1 + hydrogen atom ([H]); 4.896

CSC(CN)NC(=O)c1ccccc1:

- C-S: C[S] + NC[CH]NC(=O)c1ccccc1; 2.814
- C-S: methyl radical ([CH3]) + NCC([S])NC(=O)c1ccccc1; 3.191
- C-C: CS[CH]NC(=O)c1ccccc1 + [CH2]N; 3.238
- C-N: [CH2]C(NC(=O)c1ccccc1)SC + amino radical ([NH2]); 3.740
- C-N: CS[CH]CN + [NH]C(=O)c1ccccc1; 3.874
- C-H: CS[C](CN)NC(=O)c1ccccc1 + hydrogen atom ([H]); 3.944
- C-H: CSC([CH]N)NC(=O)c1ccccc1 + hydrogen atom ([H]); 3.953
- C-H: [CH2]SC(CN)NC(=O)c1ccccc1 + hydrogen atom ([H]); 4.058
- C-N: CSC([NH])CN + O=[C]c1ccccc1; 4.140
- C-C: CSC(CN)N[C]=O + phenyl radical ([c]1ccccc1); 4.391
- N-H: CSC(C[NH])NC(=O)c1ccccc1 + hydrogen atom ([H]); 4.393
- N-H: CSC(CN)[N]C(=O)c1ccccc1 + hydrogen atom ([H]); 4.501
- C-H: CSC(CN)NC(=O)c1[c]cccc1 + hydrogen atom ([H]); 4.797
- C-H: CSC(CN)NC(=O)c1cc[c]cc1 + hydrogen atom ([H]); 4.890
- C-H: CSC(CN)NC(=O)c1c[c]ccc1 + hydrogen atom ([H]); 4.896

CSC(Cl)NC(=O)c1ccccc1:

- C-S: C[S] + O=C(N[CH]Cl)c1ccccc1; 2.895
- C-Cl: CS[CH]NC(=O)c1ccccc1 + chlorine atom ([Cl]); 3.201
- C-S: methyl radical ([CH3]) + O=C(NC([S])Cl)c1ccccc1; 3.271
- C-N: CS[CH]Cl + [NH]C(=O)c1ccccc1; 3.775
- C-N: CSC([NH])Cl + O=[C]c1ccccc1; 4.088
- C-H: CS[C](Cl)NC(=O)c1ccccc1 + hydrogen atom ([H]); 4.096
- C-H: [CH2]SC(Cl)NC(=O)c1ccccc1 + hydrogen atom ([H]); 4.130
- C-C: CSC(Cl)N[C]=O + phenyl radical ([c]1ccccc1); 4.438
- N-H: CSC(Cl)[N]C(=O)c1ccccc1 + hydrogen atom ([H]); 4.585
- C-H: CSC(Cl)NC(=O)c1[c]cccc1 + hydrogen atom ([H]); 4.810
- C-H: CSC(Cl)NC(=O)c1cc[c]cc1 + hydrogen atom ([H]); 4.899
- C-H: CSC(Cl)NC(=O)c1c[c]ccc1 + hydrogen atom ([H]); 4.903

CSC(F)NC(=O)c1ccccc1:

- C-S: C[S] + O=C(N[CH]F)c1ccccc1; 3.123
- C-S: methyl radical ([CH3]) + O=C(NC(F)[S])c1ccccc1; 3.327
- C-N: CS[CH]F + [NH]C(=O)c1ccccc1; 4.069
- C-N: CSC([NH])F + O=[C]c1ccccc1; 4.106
- C-H: [CH2]SC(F)NC(=O)c1ccccc1 + hydrogen atom ([H]); 4.146
- C-H: CS[C](F)NC(=O)c1ccccc1 + hydrogen atom ([H]); 4.265
- C-C: CSC(F)N[C]=O + phenyl radical ([c]1ccccc1); 4.438
- C-F: CS[CH]NC(=O)c1ccccc1 + fluorine atom ([F]); 4.596
- N-H: CSC(F)[N]C(=O)c1ccccc1 + hydrogen atom ([H]); 4.599
- C-H: CSC(F)NC(=O)c1[c]cccc1 + hydrogen atom ([H]); 4.810
- C-H: CSC(F)NC(=O)c1cc[c]cc1 + hydrogen atom ([H]); 4.899
- C-H: CSC(F)NC(=O)c1c[c]ccc1 + hydrogen atom ([H]); 4.903